Computed conformers (isolated molecules, atoms numbered as in the SMILES, hydrogens last, ±0.1 kcal/mol):

C#C/C=C/[C@@H]1C[C@@H]1C#CC:

{"conformer": "1", "shape": "C3-C4-C5-C6 -21°", "relative_energy_kcal_per_mol": 0.00}
{"conformer": "2", "shape": "C3-C4-C5-C6 116°", "relative_energy_kcal_per_mol": 1.05}
{"conformer": "3", "shape": "C3-C4-C5-C6 116°", "relative_energy_kcal_per_mol": 1.07}

C#C/C=C/[C@@H]1C[C@H]1C#CC:

{"conformer": "1", "shape": "C3-C4-C5-C6 -16°", "relative_energy_kcal_per_mol": 0.00}
{"conformer": "2", "shape": "C3-C4-C5-C6 93°", "relative_energy_kcal_per_mol": 0.44}

C#C/C=C\[C@@H]1C[C@@H]1C#CC:

{"conformer": "1", "shape": "C3-C4-C5-C6 -143°", "relative_energy_kcal_per_mol": 0.00}
{"conformer": "2", "shape": "C3-C4-C5-C6 -144°", "relative_energy_kcal_per_mol": 0.00}

C#C/C=C\[C@@H]1C[C@H]1C#CC:

{"conformer": "1", "shape": "C3-C4-C5-C6 34°", "relative_energy_kcal_per_mol": 0.00}
{"conformer": "2", "shape": "C3-C4-C5-C6 -39°", "relative_energy_kcal_per_mol": 0.26}
{"conformer": "3", "shape": "C3-C4-C5-C6 144°", "relative_energy_kcal_per_mol": 0.67}
{"conformer": "4", "shape": "C3-C4-C5-C6 -76°", "relative_energy_kcal_per_mol": 0.85}

C#C/C=C/[C@@H]1C[C@@H]1C=O:

{"conformer": "1", "shape": "C3-C4-C5-C6 -153°; C6-C7-C8-O9 150°", "relative_energy_kcal_per_mol": 0.00}
{"conformer": "2", "shape": "C3-C4-C5-C6 -27°; C6-C7-C8-O9 147°", "relative_energy_kcal_per_mol": 0.49}
{"conformer": "3", "shape": "C3-C4-C5-C6 114°; C6-C7-C8-O9 151°", "relative_energy_kcal_per_mol": 1.64}

C#C/C=C/[C@@H]1C[C@@H]1CCO:

{"conformer": "1", "shape": "C3-C4-C5-C6 -149°; C6-C7-C8-C9 -151°; C7-C8-C9-O10 -63°; C8-C9-O10-H22 175°", "relative_energy_kcal_per_mol": 0.00}
{"conformer": "2", "shape": "C3-C4-C5-C6 -147°; C6-C7-C8-C9 -158°; C7-C8-C9-O10 72°; C8-C9-O10-H22 -50°", "relative_energy_kcal_per_mol": 0.10}
{"conformer": "3", "shape": "C3-C4-C5-C6 -12°; C6-C7-C8-C9 -155°; C7-C8-C9-O10 -62°; C8-C9-O10-H22 179°", "relative_energy_kcal_per_mol": 0.90}
{"conformer": "4", "shape": "C3-C4-C5-C6 -8°; C6-C7-C8-C9 -152°; C7-C8-C9-O10 -178°; C8-C9-O10-H22 -65°", "relative_energy_kcal_per_mol": 1.05}
{"conformer": "5", "shape": "C3-C4-C5-C6 -19°; C6-C7-C8-C9 87°; C7-C8-C9-O10 -64°; C8-C9-O10-H22 54°", "relative_energy_kcal_per_mol": 1.08}